Conformers of C[C@@H](Sc1nsc(OC#N)n1)c1ncccn1, calculated (isolated molecules, atoms numbered as in the SMILES, hydrogens last, ±0.1 kcal/mol)

| conformer | shape | relative energy (kcal/mol) |
| --- | --- | --- |
| 1 | C1-C2-S3-C4 -80°; C2-S3-C4-N5 -1°; S6-C7-O8-C9 -180°; C1-C2-C12-N13 -93° | 0.00 |
| 2 | C1-C2-S3-C4 -179°; C2-S3-C4-N5 173°; S6-C7-O8-C9 172°; C1-C2-C12-N13 97° | 0.23 |
| 3 | C1-C2-S3-C4 -80°; C2-S3-C4-N5 -1°; S6-C7-O8-C9 0°; C1-C2-C12-N13 -88° | 0.36 |
| 4 | C1-C2-S3-C4 -80°; C2-S3-C4-N5 178°; S6-C7-O8-C9 -178°; C1-C2-C12-N13 91° | 1.08 |
| 5 | C1-C2-S3-C4 -83°; C2-S3-C4-N5 -176°; S6-C7-O8-C9 0°; C1-C2-C12-N13 -66° | 1.91 |